**Reaction enthalpies from bond strengths (calculated, gas phase, 298.15 K, bond dissociation enthalpies in kJ/mol, ±3 kJ/mol)**

Fc1cc2ccc(-c3ccccc3)cc2o1 + [H][H] -> Fc1cc2ccccc2o1 + c1ccccc1; broken C-C in Fc1cc2ccc(-c3ccccc3)cc2o1 495.6, H-H in [H][H] 435.4; formed C-H in Fc1cc2ccccc2o1 474.2, C-H in c1ccccc1 471.0; ΔH 931.0 - 945.2 = -14.2 kJ/mol

Fc1ccc2cc(C3CC3)oc2c1 + Cl -> Fc1ccc2cc(C3(Cl)CC3)oc2c1 + [H][H]; broken C-H in Fc1ccc2cc(C3CC3)oc2c1 398.6, Cl-H in Cl 431.1; formed C-Cl in Fc1ccc2cc(C3(Cl)CC3)oc2c1 323.0, H-H in [H][H] 435.4; ΔH 829.7 - 758.4 = 71.3 kJ/mol